Conformers of COc1ccncc1NC(=O)[C@@H]1CCCCN[C@@H]2[C@H]1OC[C@@H]2SC, computed (isolated molecules, atoms numbered as in the SMILES, hydrogens last, machine-learned potential, ±0.4 kJ/mol):

conformer,shape,ΔE (kJ/mol)
1,C1-O2-C3-C4 0°; C7-C8-N9-C10 -15°; C8-N9-C10-O11 8°; N9-C10-C12-C13 -135°; C21-C22-S23-C24 61°,0.0
2,C1-O2-C3-C4 1°; C7-C8-N9-C10 -11°; C8-N9-C10-O11 6°; N9-C10-C12-C13 -158°; C21-C22-S23-C24 65°; hydrogen bond N9-H···O20 2.23 Å,3.8
3,C1-O2-C3-C4 -1°; C7-C8-N9-C10 8°; C8-N9-C10-O11 -1°; N9-C10-C12-C13 124°; C21-C22-S23-C24 62°; hydrogen bond N9-H···O20 1.91 Å,4.8
4,C1-O2-C3-C4 -1°; C7-C8-N9-C10 9°; C8-N9-C10-O11 -6°; N9-C10-C12-C13 -70°; C21-C22-S23-C24 60°,16.1
5,C1-O2-C3-C4 2°; C7-C8-N9-C10 -4°; C8-N9-C10-O11 0°; N9-C10-C12-C13 179°; C21-C22-S23-C24 -60°; hydrogen bond N9-H···O20 1.89 Å,16.6